Bond lengths and angles (calculated, isolated molecules, atoms numbered as in the SMILES, hydrogens last)

**NC/C=C/C=C/c1ccc(Cl)cc1**

bond: length (Å)
N1-C2: 1.464
C2-C3: 1.493
C3=C4: 1.341
C4-C5: 1.448
C5=C6: 1.345
C6-C7: 1.462
C7:C8: 1.401
C8:C9: 1.385
C9:C10: 1.391
C10-Cl11: 1.730
C10:C12: 1.386
C12:C13: 1.389
C13:C7: 1.398

angle: value (degrees)
N1-C2-C3: 109.8
C2-C3-C4: 124.0
C3-C4-C5: 123.8
C4-C5-C6: 123.1
C5-C6-C7: 126.6
C6-C7-C8: 123.1
C6-C7-C13: 119.0
C8-C7-C13: 117.9
C7-C8-C9: 121.2
C8-C9-C10: 119.4
C9-C10-Cl11: 119.5
C9-C10-C12: 120.8
Cl11-C10-C12: 119.7
C10-C12-C13: 119.0

**NC/C=C/C=C\c1ccc(Cl)cc1**

bond: length (Å)
N1-C2: 1.457
C2-C3: 1.496
C3=C4: 1.340
C4-C5: 1.452
C5=C6: 1.347
C6-C7: 1.469
C7:C8: 1.399
C8:C9: 1.388
C9:C10: 1.388
C10-Cl11: 1.732
C10:C12: 1.388
C12:C13: 1.389
C13:C7: 1.399

angle: value (degrees)
N1-C2-C3: 112.4
C2-C3-C4: 125.0
C3-C4-C5: 122.4
C4-C5-C6: 127.0
C5-C6-C7: 127.4
C6-C7-C8: 119.0
C6-C7-C13: 122.9
C8-C7-C13: 118.1
C7-C8-C9: 121.5
C8-C9-C10: 119.0
C9-C10-Cl11: 119.5
C9-C10-C12: 120.9
Cl11-C10-C12: 119.5
C10-C12-C13: 119.4

**NC/C=C\C=C/c1ccc(Cl)cc1**

bond: length (Å)
N1-C2: 1.464
C2-C3: 1.495
C3=C4: 1.344
C4-C5: 1.454
C5=C6: 1.347
C6-C7: 1.469
C7:C8: 1.399
C8:C9: 1.388
C9:C10: 1.389
C10-Cl11: 1.731
C10:C12: 1.388
C12:C13: 1.389
C13:C7: 1.399

angle: value (degrees)
N1-C2-C3: 109.3
C2-C3-C4: 126.9
C3-C4-C5: 125.8
C4-C5-C6: 126.1
C5-C6-C7: 127.3
C6-C7-C8: 119.3
C6-C7-C13: 122.6
C8-C7-C13: 118.1
C7-C8-C9: 121.4
C8-C9-C10: 119.1
C9-C10-Cl11: 119.5
C9-C10-C12: 121.0
Cl11-C10-C12: 119.5
C10-C12-C13: 119.3

**OB(O)/C=C/OCc1cccs1**

bond: length (Å)
O1-B2: 1.365
B2-O3: 1.372
B2-C4: 1.545
C4=C5: 1.343
C5-O6: 1.346
O6-C7: 1.426
C7-C8: 1.486
C8:C9: 1.367
C9:C10: 1.421
C10:C11: 1.366
C11:S12: 1.710
S12:C8: 1.718

angle: value (degrees)
O1-B2-O3: 117.2
O1-B2-C4: 119.6
O3-B2-C4: 123.3
B2-C4-C5: 119.3
C4-C5-O6: 128.5
C5-O6-C7: 116.1
O6-C7-C8: 108.8
C7-C8-C9: 127.4
C7-C8-S12: 121.6
C9-C8-S12: 111.0
C8-C9-C10: 112.9
C9-C10-C11: 112.2
C10-C11-S12: 111.8
C11-S12-C8: 92.1